Distorted molecules: calculated positions (Å) and forces (kcal/mol/Å, ±0.2); atoms in the order of the SMILES, hydrogens last

NC(=O)C[C@H](N)c1ccccc1

Energy above the relaxed shape: 203.5 kcal/mol

atom  x (Å)   y (Å)   z (Å)   Fx (kcal/mol/Å)  Fy (kcal/mol/Å)  Fz (kcal/mol/Å)
N1    -2.456  -1.180  -2.919  29.8             74.9             -196.0
C2    -1.346  -0.444  -2.714  0.2              -97.0            181.3
O3    -0.539  0.059   -3.350  64.7             80.7             -158.0
C4    -0.898  -0.528  -1.241  -89.4            239.7            -17.5
C5    0.325   0.199   -0.708  11.3             47.6             -142.1
N6    1.300   -0.743  -1.269  104.5            16.2             -43.4
C7    0.490   0.450   0.687   7.8              -207.1           43.5
C8    0.316   1.534   1.438   -34.7            171.1            -111.6
C9    0.415   1.853   2.705   52.8             -171.6           28.5
C10   0.860   0.637   3.431   -27.9            -7.8             -247.6
C11   0.956   -0.631  2.982   -52.1            108.0            -223.1
C12   0.682   -0.861  1.288   -1.4             233.6            210.3
H13   -2.740  -1.005  -4.019  1.8              -30.8            93.6
H14   -2.935  -1.601  -2.224  -46.5            -30.0            50.3
H15   -1.756  0.414   -0.932  31.2             -64.1            1.5
H16   -1.095  -1.337  -0.790  -35.7            -137.9           82.7
H17   0.423   1.242   -1.214  -10.9            -33.3            5.9
H18   1.334   -0.725  -2.391  -13.2            7.9              77.9
H19   2.305   -0.399  -1.009  -49.2            -21.1            -13.0
H20   0.134   2.455   0.727   0.0              -32.4            25.5
H21   0.352   2.673   3.266   -12.2            79.4             29.6
H22   0.803   0.790   4.296   4.6              39.6             301.8
H23   1.157   -1.431  3.442   34.8             -130.9           92.0
H24   0.921   -1.680  0.873   29.7             -134.7           -71.9

CC(C)(C)[C@H](C=O)/C=C/[C@@H]1CO1

Energy above the relaxed shape: 13.1 kcal/mol

atom  x (Å)   y (Å)   z (Å)   Fx (kcal/mol/Å)  Fy (kcal/mol/Å)  Fz (kcal/mol/Å)
C1    0.170   -2.954  -0.020  6.3              2.1              9.0
C2    0.094   -1.488  0.407   2.6              24.2             15.5
C3    -1.335  -1.177  0.842   -1.8             -1.3             -2.7
C4    1.034   -1.129  1.623   29.3             -206.9           -71.4
C5    0.457   -0.568  -0.805  -1.3             -0.9             -1.8
C6    1.758   -1.036  -1.424  0.9              0.3              0.3
O7    2.845   -0.610  -1.117  -0.7             -0.2             -0.4
C8    0.542   0.884   -0.451  -0.6             -0.2             -0.3
C9    -0.405  1.775   -0.746  0.2              0.2              0.2
C10   -0.312  3.196   -0.380  0.4              0.2              0.2
C11   -1.515  3.995   -0.129  0.3              0.0              -0.2
O12   -0.802  4.129   -1.356  0.0              -0.1             0.0
H13   1.193   -3.263  -0.238  0.2              -0.5             -0.2
H14   -0.442  -3.142  -0.905  0.1              2.0              0.7
H15   -0.199  -3.592  0.785   0.1              0.0              -0.5
H16   -1.609  -1.805  1.691   0.1              0.0              0.0
H17   -1.440  -0.135  1.141   -0.3             0.3              -0.2
H18   -2.041  -1.375  0.034   -1.0             0.2              0.0
H19   2.086   -1.399  1.284   -23.5            19.4             13.0
H20   0.944   -0.239  1.969   -14.2            131.0            50.0
H21   0.816   -1.948  2.382   3.3              30.0             -10.4
H22   -0.329  -0.716  -1.552  0.1              0.3              -0.7
H23   1.671   -1.834  -2.182  -0.1             0.1              0.0
H24   1.442   1.206   0.061   0.2              0.0              -0.1
H25   -1.301  1.477   -1.283  0.0              0.0              0.0
H26   0.611   3.505   0.099   -0.4             -0.2             -0.2
H27   -2.485  3.520   -0.215  -0.3             0.0              0.0
H28   -1.458  4.849   0.532   0.0              0.0              0.2

C[SiH2]c1ccc(C#N)cc1

Energy above the relaxed shape: 7.3 kcal/mol

atom  x (Å)   y (Å)   z (Å)   Fx (kcal/mol/Å)  Fy (kcal/mol/Å)  Fz (kcal/mol/Å)
C1    -2.917  -0.703  1.093   -8.8             -37.0            -18.9
Si2   -1.228  -1.468  1.242   15.5             4.0              -27.5
C3    0.072   -0.422  0.247   -34.0            -22.6            51.5
C4    0.316   -0.709  -1.078  -10.6            3.3              -6.1
C5    1.162   0.112   -1.784  24.9             -5.3             -23.9
C6    1.850   1.147   -1.170  7.4              14.5             8.1
C7    2.823   1.966   -1.899  -74.3            -61.8            51.8
N8    3.537   2.601   -2.497  55.6             47.8             -43.5
C9    1.610   1.401   0.182   -2.6             3.8              9.1
C10   0.715   0.626   0.919   15.3             -7.2             -58.4
H11   -3.280  -0.653  0.044   8.5              0.6              14.4
H12   -2.836  0.267   1.490   -6.1             31.7             12.3
H13   -3.647  -1.306  1.659   5.5              8.9              -2.3
H14   -0.791  -1.543  2.634   0.8              1.8              7.0
H15   -1.225  -2.833  0.668   0.2              0.7              0.8
H16   -0.211  -1.529  -1.563  6.0              4.1              0.9
H17   1.430   -0.109  -2.803  -5.0             -0.9             -7.1
H18   2.106   2.215   0.665   7.9              7.5              3.0
H19   0.574   0.804   1.940   -6.4             6.1              28.8

C#C/C=C/OC[C@H]1CO1

Energy above the relaxed shape: 19.9 kcal/mol

atom  x (Å)   y (Å)   z (Å)   Fx (kcal/mol/Å)  Fy (kcal/mol/Å)  Fz (kcal/mol/Å)
C1    1.323   -4.407  0.258   0.0              0.3              0.1
C2    0.999   -3.247  0.159   0.1              -0.8             -0.2
C3    0.611   -1.887  0.007   0.2              -0.3             0.1
C4    0.690   -1.032  1.040   0.2              -0.1             0.1
O5    0.362   0.273   1.041   1.1              0.3              -1.4
C6    -0.114  0.803   -0.185  -10.6            1.6              11.0
C7    -0.408  2.250   0.027   -53.3            13.8             9.6
C8    -1.416  2.917   -0.792  -21.3            -10.1            53.8
O9    -1.948  2.619   0.670   89.5             -7.9             -78.2
H10   1.608   -5.425  0.354   -0.2             0.5              0.0
H11   0.253   -1.577  -0.963  -0.2             0.0              -0.2
H12   1.045   -1.349  2.010   -0.2             0.2              -0.3
H13   -1.025  0.282   -0.491  0.4              -0.5             -0.5
H14   0.650   0.679   -0.959  0.4              2.4              -1.1
H15   0.402   2.837   0.444   -7.9             1.3              6.9
H16   -1.330  3.978   -0.980  0.6              -0.8             0.0
H17   -1.960  2.345   -1.534  1.2              0.2              0.3

[N-]=[N+]=NC/C=C/CCl

Energy above the relaxed shape: 15.7 kcal/mol

atom  x (Å)   y (Å)   z (Å)   Fx (kcal/mol/Å)  Fy (kcal/mol/Å)  Fz (kcal/mol/Å)
N1    0.431   -0.731  3.141   -0.3             -0.2             0.3
N2    1.171   -0.599  2.292   0.7              0.4              -0.8
N3    2.061   -0.424  1.453   -0.6             -0.2             0.5
C4    1.594   -0.635  0.061   1.3              0.2              -1.8
C5    0.499   0.312   -0.307  0.4              -1.6             0.3
C6    -0.745  -0.081  -0.573  8.8              1.2              14.5
C7    -1.845  0.866   -0.898  39.8             24.1             120.5
Cl8   -2.380  0.609   -2.362  -58.6            -28.6            -162.1
H9    2.478   -0.474  -0.551  -0.2             -0.3             0.5
H10   1.267   -1.668  -0.072  0.0              -0.1             0.1
H11   0.750   1.367   -0.316  -0.3             0.1              0.7
H12   -0.998  -1.136  -0.568  -0.7             0.1              -0.7
H13   -1.510  1.897   -0.858  4.5              1.9              13.6
H14   -2.700  0.732   -0.243  5.2              3.1              14.6

C=C[C@H](OC/C=C/C=O)c1cccs1

Energy above the relaxed shape: 5.1 kcal/mol

atom  x (Å)   y (Å)   z (Å)   Fx (kcal/mol/Å)  Fy (kcal/mol/Å)  Fz (kcal/mol/Å)
C1    1.019   -2.172  2.655   -7.9             8.8              -7.9
C2    1.173   -1.338  1.628   5.9              -6.3             3.4
C3    0.056   -0.537  1.081   7.2              18.4             -16.8
O4    -0.070  -0.891  -0.296  -5.6             10.2             -4.1
C5    -1.199  -0.278  -0.909  14.9             -24.4            -28.4
C6    -1.210  -0.601  -2.398  40.7             -11.7            29.0
C7    -0.202  -1.270  -3.011  -45.4            16.3             -8.2
C8    -0.358  -1.505  -4.456  9.3              4.8              8.7
O9    0.469   -2.059  -5.131  14.5             -12.3            -10.6
C10   0.281   0.958   1.247   -8.4             6.2              18.7
C11   -0.350  1.796   2.163   16.9             -0.4             -15.5
C12   0.179   3.128   2.124   4.5              -0.1             -21.3
C13   1.158   3.276   1.137   -27.0            -6.8             38.0
S14   1.489   1.815   0.365   -1.4             -16.1            -7.9
H15   0.059   -2.318  3.130   -0.3             1.3              0.1
H16   1.846   -2.717  3.032   12.7             -10.2            7.2
H17   2.134   -1.218  1.136   -1.0             0.2              2.1
H18   -0.845  -0.794  1.609   -14.5            -1.6             7.6
H19   -2.094  -0.711  -0.487  -12.7            3.5              8.7
H20   -1.183  0.798   -0.812  -2.0             9.3              7.7
H21   -2.055  -0.228  -2.931  -9.7             2.3              -10.9
H22   0.652   -1.659  -2.503  7.8              -2.0             5.4
H23   -1.253  -1.119  -4.948  -11.7            4.9              3.9
H24   -1.142  1.454   2.821   3.6              2.2              -2.1
H25   -0.202  3.964   2.708   4.1              -7.0             -1.9
H26   1.722   4.149   0.920   5.5              10.7             -4.8

C#C/C=C\C(=O)OCC(N)=O

Energy above the relaxed shape: 275.4 kcal/mol

atom  x (Å)   y (Å)   z (Å)   Fx (kcal/mol/Å)  Fy (kcal/mol/Å)  Fz (kcal/mol/Å)
C1    -2.587  -0.987  -0.631  190.7            -121.0           105.9
C2    -1.541  -1.641  -0.047  -269.2           180.2            -141.2
C3    -0.654  -2.498  0.410   -75.2            -67.9            -1.8
C4    0.526   -2.187  0.613   288.9            -37.5            28.3
C5    1.282   -0.861  0.276   318.9            -326.5           147.4
O6    2.727   -0.789  0.822   -149.9           -18.3            -87.0
O7    0.612   0.033   0.338   -172.5           322.7            -58.3
C8    1.330   1.292   -0.035  -100.7           85.7             270.6
C9    0.331   2.574   -0.155  -143.9           -596.0           75.0
N10   -0.832  1.986   -0.325  -180.7           58.7             -16.4
O11   0.797   3.474   -0.363  211.5            518.5            -95.3
H12   -3.403  -0.459  -0.989  -21.9            16.3             -10.3
H13   -0.950  -3.494  0.485   -13.9            -35.1            12.1
H14   1.446   -3.272  0.979   -66.3            86.5             -26.1
H15   1.704   1.779   1.074   9.4              -51.2            -75.4
H16   1.828   1.394   -0.832  103.0            -17.5            -130.2
H17   -1.430  1.109   -0.151  63.0             30.9             3.8
H18   -1.523  2.774   -0.472  8.9              -28.6            -0.9

CO/C(CBr)=N\CC(C)=O

Energy above the relaxed shape: 117.0 kcal/mol

atom  x (Å)   y (Å)   z (Å)   Fx (kcal/mol/Å)  Fy (kcal/mol/Å)  Fz (kcal/mol/Å)
C1    1.584   1.403   0.924   -123.0           101.7            135.7
O2    0.227   1.094   0.507   64.9             -3.1             207.4
C3    -0.167  1.148   -0.627  18.9             -34.7            -158.3
C4    0.438   1.959   -1.600  158.0            99.5             35.3
Br5   0.289   3.839   -0.946  -12.4            8.4              -9.4
N6    -0.726  0.188   -1.177  -132.6           -44.4            -17.2
C7    -1.483  -0.690  -0.225  34.7             -48.0            -99.2
C8    -0.471  -1.742  0.158   10.7             -39.7            -25.9
C9    -1.064  -2.967  0.838   -4.5             -52.0            -63.3
O10   0.698   -1.665  -0.202  -23.0            -4.0             20.0
H11   1.664   2.502   0.760   8.8              -18.2            7.6
H12   2.415   0.958   0.622   63.9             -69.3            -46.0
H13   1.386   1.259   2.152   27.8             8.0              -77.1
H14   1.927   2.029   -1.471  -98.2            -21.3            -15.1
H15   0.203   1.945   -2.595  -17.6            -8.7             -47.0
H16   -1.756  -0.273  0.666   -28.2            37.7             48.3
H17   -2.370  -1.188  -0.818  38.1             23.2             32.7
H18   -1.905  -2.622  1.449   10.3             -17.6            8.9
H19   -0.259  -3.656  1.187   -17.9            21.9             16.9
H20   -1.536  -3.764  -0.031  21.4             60.6             45.6